## Bonds broken and formed, computed (gas phase, 298.15 K, bond dissociation enthalpies in kcal/mol, ±0.5 kcal/mol)

CP(C)c1cnccn1 + ClCl -> Cl + CP(CCl)c1cnccn1: ΔH -26.7 kcal/mol
  broken: H-C in CP(C)c1cnccn1 98.3, Cl-Cl in ClCl 57.8
  formed: H-Cl in Cl 103.0, C-Cl in CP(CCl)c1cnccn1 79.8

C#CCN=CCCO + F -> OCCC=NF + C#CC: ΔH 40.3 kcal/mol
  broken: N-C in C#CCN=CCCO 63.1, F-H in F 136.3
  formed: N-F in OCCC=NF 67.6, C-H in C#CC 91.5

O=[N+]([O-])OCCCl + OO -> O + O=[N+]([O-])OCC(O)Cl: ΔH -65.7 kcal/mol
  broken: H-C in O=[N+]([O-])OCCCl 97.2, O-O in OO 50.1
  formed: H-O in O 118.6, C-O in O=[N+]([O-])OCC(O)Cl 94.4